Calculated isomers (gas phase, 298.15 K, ±0.3 kcal/mol)

C20H20N4:

{"isomer": "CN/C(N)=C(/C#Cc1ccc2ccccc2c1)n1cnc(C)c1C", "enthalpy_above_the_lowest_of_these_kcal_per_mol": 0.0}
{"isomer": "CN/C(N)=C(\\C#Cc1ccc2ccccc2c1)n1cnc(C)c1C", "enthalpy_above_the_lowest_of_these_kcal_per_mol": 0.2}

C10H19N5O3SSi:

{"isomer": "COc1nnn(C(=O)[C@@H]2CS[C@H](O)N([Si](C)(C)C)C2)n1", "enthalpy_above_the_lowest_of_these_kcal_per_mol": 0.0}
{"isomer": "COc1nnn(C(=O)[C@@H]2CS[C@@H](O)N([Si](C)(C)C)C2)n1", "enthalpy_above_the_lowest_of_these_kcal_per_mol": 0.2}

C12H22FN7O:

{"isomer": "CC(=O)NCc1nc(NCNN)cn1C[C@@H]1CC[C@@H](F)N1", "enthalpy_above_the_lowest_of_these_kcal_per_mol": 0.0}
{"isomer": "CC(=O)NCc1nc(NCNN)cn1C[C@@H]1CC[C@H](F)N1", "enthalpy_above_the_lowest_of_these_kcal_per_mol": 2.6}